**Computed tautomers (isolated molecules, 298.15 K, from a machine-learned potential, ±0.5 kcal/mol)**

| tautomer A | tautomer B | ΔH (A to B) (kcal/mol) | ΔG (A to B) (kcal/mol) | B at equilibrium (%) |
| --- | --- | --- | --- | --- |
| C=CCNC(=O)OCC1CC1 | C=CCN=C(O)OCC1CC1 | 19.1 | 19.2 | <1 |
| C=CCNC(=O)OCC=O | C=CCN=C(O)OC=CO | 25.6 | 26.0 | <1 |
| C=CCNC(=O)OCC=O | C=CCN=C(O)OCC=O | 19.5 | 19.5 | <1 |
| C=CCNC(=O)OCC=O | C=CCNC(=O)OC=CO | 7.7 | 7.4 | <1 |
| C=CCNC(=O)OCCN | C=CCN=C(O)OCCN | 19.2 | 19.1 | <1 |
| C=CCNC(=O)OCCO | C=CCN=C(O)OCCO | 18.4 | 18.7 | <1 |
| C=CCNC(=O)OCCl | C=CCN=C(O)OCCl | 19.2 | 19.4 | <1 |
| C=CCNC(=O)OCN(C)C | C=CCN=C(O)OCN(C)C | 20.4 | 19.8 | <1 |
| C=CCNC(=O)OCNC(C)=O | C=CCNC(=O)OCN=C(C)O | 12.5 | 13.5 | <1 |
| C=CCNC(=O)OCNC(C)=O | C=CCNC(=O)OCNC(=C)O | 24.5 | 26.4 | <1 |
| C=CCNC(=O)OCNC(C)=O | C=CCN=C(O)OCN=C(C)O | 34.0 | 34.7 | <1 |
| C=CCNC(=O)OCNC(C)=O | C=CCN=C(O)OCNC(=C)O | 45.5 | 46.2 | <1 |
| C=CCNC(=O)OCO | C=CCN=C(O)OCO | 19.1 | 19.1 | <1 |
| C=CCNC(=O)OCOC | C=CCN=C(O)OCOC | 20.2 | 20.0 | <1 |
| C=CCNC(=O)OCS(C)(=O)=O | C=CCN=C(O)OCS(C)(=O)=O | 19.1 | 19.8 | <1 |
| C=CCNC(=O)OCSC | C=CCN=C(O)OCSC | 19.0 | 19.6 | <1 |
| C=CCNC(=O)OCc1ccccc1 | C=CCN=C(O)OCc1ccccc1 | 19.5 | 19.4 | <1 |